# Isomers, computed (isolated molecules, 298.15 K)

## C13H19N3O2 (±0.3 kcal/mol)

{"isomer": "c1ncc(OC[C@H]2CCC[C@H]3CNC[C@H]3O2)cn1", "delta_h_relative_to_the_lowest_isomer_listed_kcal_per_mol": 0.0}
{"isomer": "c1ncc(OC[C@H]2CCC[C@@H]3CNC[C@@H]3O2)cn1", "delta_h_relative_to_the_lowest_isomer_listed_kcal_per_mol": 2.1}
{"isomer": "c1ncc(OC[C@H]2CCC[C@@H]3CNC[C@H]3O2)cn1", "delta_h_relative_to_the_lowest_isomer_listed_kcal_per_mol": 2.4}
{"isomer": "c1ncc(OC[C@H]2CCC[C@H]3CNC[C@@H]3O2)cn1", "delta_h_relative_to_the_lowest_isomer_listed_kcal_per_mol": 2.7}

## C16H26BrN5O (±0.3 kcal/mol)

{"isomer": "CC(C)[C@](Br)(CO)n1nnnc1/C=N/[C@H]1CC[C@H]2CCC[C@@H]2C1", "delta_h_relative_to_the_lowest_isomer_listed_kcal_per_mol": 0.0}
{"isomer": "CC(C)[C@](Br)(CO)n1nnnc1/C=N/[C@H]1CC[C@@H]2CCC[C@H]2C1", "delta_h_relative_to_the_lowest_isomer_listed_kcal_per_mol": 2.1}
{"isomer": "CC(C)[C@](Br)(CO)n1nnnc1/C=N/[C@H]1CC[C@H]2CCC[C@H]2C1", "delta_h_relative_to_the_lowest_isomer_listed_kcal_per_mol": 7.0}
{"isomer": "CC(C)[C@](Br)(CO)n1nnnc1/C=N\\[C@H]1CC[C@H]2CCC[C@@H]2C1", "delta_h_relative_to_the_lowest_isomer_listed_kcal_per_mol": 12.9}

## C7H13NO2 (±0.2 kcal/mol)

{"isomer": "CO[C@H]1CCC[C@H](C=O)N1", "delta_h_relative_to_the_lowest_isomer_listed_kcal_per_mol": 0.0}
{"isomer": "CO[C@H]1CCC[C@@H](C=O)N1", "delta_h_relative_to_the_lowest_isomer_listed_kcal_per_mol": 2.4}

## C7H10N2O2S (±0.5 kcal/mol)

{"isomer": "CCc1ccnc(S(C)(=O)=O)n1", "delta_h_relative_to_the_lowest_isomer_listed_kcal_per_mol": 0.0}
{"isomer": "CS(=O)(=O)c1ccc(CN)cn1", "delta_h_relative_to_the_lowest_isomer_listed_kcal_per_mol": 1.1}

## C16H13N3O (±0.3 kcal/mol)

{"isomer": "COc1ccccc1/N=C/c1cccc2nnccc12", "delta_h_relative_to_the_lowest_isomer_listed_kcal_per_mol": 0.0}
{"isomer": "COc1ccccc1/N=C\\c1cccc2nnccc12", "delta_h_relative_to_the_lowest_isomer_listed_kcal_per_mol": 3.2}

## C5H6FNO2 (±0.4 kcal/mol)

{"isomer": "CC(=O)O[C@H](F)CC#N", "delta_h_relative_to_the_lowest_isomer_listed_kcal_per_mol": 0.0}
{"isomer": "NC(=O)C(=C=O)CCF", "delta_h_relative_to_the_lowest_isomer_listed_kcal_per_mol": 10.4}
{"isomer": "CC(=O)[C@](O)(C#N)CF", "delta_h_relative_to_the_lowest_isomer_listed_kcal_per_mol": 19.2}
{"isomer": "N#C[C@](O)(CF)CC=O", "delta_h_relative_to_the_lowest_isomer_listed_kcal_per_mol": 24.0}
{"isomer": "O=[N+]([O-])C1=CCC[C@H]1F", "delta_h_relative_to_the_lowest_isomer_listed_kcal_per_mol": 78.0}
{"isomer": "O=[N+]([O-])[C@H]1CCC=C1F", "delta_h_relative_to_the_lowest_isomer_listed_kcal_per_mol": 78.1}
{"isomer": "C=C(/C=C/CF)[N+](=O)[O-]", "delta_h_relative_to_the_lowest_isomer_listed_kcal_per_mol": 95.5}
{"isomer": "O=[N+]([O-])[C@H]1C[C@H]1/C=C\\F", "delta_h_relative_to_the_lowest_isomer_listed_kcal_per_mol": 100.8}